Calculated geometry and vibrations (gas phase, Å, at the energy minimum)

O=C(Cc1ncccc1CC(=O)c1cnns1)c1cccnc1, C16H12N4O2S

Harmonic vibrations (cm^-1): 17, 24, 28, 34, 56, 70, 87, 115, 140, 150, 166, 176, 194, 255, 294, 312, 373, 386, 406, 429, 449, 458, 466, 482, 503, 556, 584, 594, 616, 627, 632, 641, 702, 716, 730, 759, 769, 792, 805, 835, 853, 875, 888, 903, 942, 949, 965, 967, 972, 995, 1000, 1014, 1031, 1046, 1069, 1088, 1119, 1133, 1151, 1170, 1179, 1212, 1221, 1235, 1252, 1271, 1276, 1283, 1299, 1312, 1314, 1329, 1362, 1367, 1456, 1465, 1477, 1487, 1493, 1510, 1523, 1618, 1623, 1637, 1639, 1725, 1742, 3042, 3069, 3101, 3129, 3176, 3177, 3181, 3193, 3196, 3212, 3213, 3244
Zero-point energy: 161.3 kcal/mol
Entropy at 298.15 K (vibrations below 60 cm^-1 counted as 60): 599.9 J/(mol K)
Rotational constants (GHz): 0.336, 0.206, 0.150

35
C16H12N4O2S
H -2.5111 0.5591 -1.3600
C 1.5167 1.3554 -2.1120
C -0.4484 2.4720 -1.3141
C -1.1112 -0.6789 1.4835
N 2.1945 2.4919 -2.2480
H 0.6500 -4.3175 -0.1726
C 1.5553 3.6214 -1.9217
C 1.1276 -1.5128 0.7136
C -1.8505 0.7877 3.2362
H -0.2954 -2.6278 1.8198
N -2.4764 1.2325 0.9681
C -1.1485 -0.3359 2.8302
C 1.6188 -3.8544 -0.2639
C -0.4507 -0.0469 -1.5494
H -3.0581 2.4247 2.5344
H -1.4605 2.4695 -0.9340
H -0.2083 4.6093 -1.2021
H 2.0333 0.4409 -2.3710
H -2.1811 -1.1575 -1.0920
O 0.1110 -1.0516 -1.9467
N 3.7456 -3.9043 -0.8805
C 0.2489 3.6636 -1.4529
C 0.1959 1.2856 -1.6568
H -0.7492 -2.3402 0.1494
C -0.3175 -1.8692 1.0328
H 2.1224 4.5354 -2.0412
C -1.7975 0.1459 0.5824
O 1.5996 -0.4225 0.9506
C 1.9552 -2.5764 0.1088
N 2.6395 -4.5691 -0.8100
H -0.6242 -0.9471 3.5534
H -1.8947 1.0783 4.2751
C -1.8224 -0.1471 -0.8999
S 3.5886 -2.3532 -0.2753
C -2.4973 1.5392 2.2659

C#C[C@@H]1C[C@@H](OC(=O)c2cccs2)CC[C@H]1B(O)O, C13H15BO4S

Harmonic vibrations (cm^-1): 23, 28, 34, 44, 72, 87, 122, 150, 168, 181, 199, 228, 238, 287, 332, 344, 371, 388, 405, 454, 463, 484, 497, 520, 542, 573, 581, 631, 643, 646, 658, 681, 694, 729, 764, 769, 788, 817, 829, 874, 876, 884, 915, 929, 935, 969, 988, 1033, 1053, 1056, 1070, 1083, 1092, 1098, 1103, 1123, 1127, 1185, 1207, 1243, 1256, 1270, 1299, 1304, 1317, 1349, 1369, 1375, 1386, 1390, 1398, 1406, 1411, 1422, 1461, 1478, 1490, 1497, 1572, 1770, 2160, 2970, 3025, 3034, 3045, 3047, 3091, 3099, 3106, 3107, 3221, 3235, 3251, 3456, 3777, 3849
Zero-point energy: 167.3 kcal/mol
Entropy at 298.15 K (vibrations below 60 cm^-1 counted as 60): 571.7 J/(mol K)
Rotational constants (GHz): 0.548, 0.193, 0.180

34
C13H15BO4S
H 0.0057 1.6423 1.1788
O 1.3576 0.1643 -0.5135
H 1.7754 -0.2929 2.7397
H -3.1702 2.3225 3.1283
O -2.2883 1.9771 2.9721
C 0.3905 -1.6556 0.7562
C 0.1912 0.9830 2.0299
B -2.3438 0.7249 2.4335
C 1.5372 0.2934 1.8483
H 1.5382 1.3051 -6.0486
H 2.3341 1.0257 1.7166
C -2.0103 -1.9887 1.0210
H 2.2889 -0.6483 -4.4219
H 0.2139 1.6201 2.9124
C 1.7986 0.2629 -4.1166
C -0.9690 -0.9624 0.9319
O 2.2956 -1.4538 -1.7807
S 0.7172 2.0425 -2.6216
C 1.7702 -0.3730 -1.6742
C 1.5294 -0.6561 0.6683
H 0.3837 -2.2873 -0.1312
H -3.5909 -3.6081 1.1961
H 0.5696 -2.3034 1.6178
C 1.3947 1.3087 -4.9797
H -3.5448 -0.6932 1.8364
H -0.7713 -0.6490 3.0349
H -1.1652 -0.3637 0.0366
C -2.8553 -2.8457 1.1203
C 1.4957 0.5233 -2.8049
H 0.3931 3.2496 -4.7062
C -0.9652 -0.0171 2.1553
O -3.5768 0.1997 2.1948
C 0.7939 2.3358 -4.3004
H 2.4768 -1.1827 0.5705

C#CCCC(=O)C[C@@H](O)SC, C8H12O2S

Harmonic vibrations (cm^-1): 24, 38, 71, 85, 110, 128, 156, 169, 221, 248, 285, 325, 344, 417, 457, 502, 523, 577, 621, 651, 661, 738, 774, 821, 865, 880, 946, 981, 984, 1017, 1025, 1054, 1119, 1133, 1188, 1226, 1229, 1256, 1322, 1351, 1357, 1372, 1396, 1408, 1438, 1474, 1483, 1488, 1495, 1757, 2176, 3019, 3034, 3051, 3062, 3064, 3082, 3107, 3125, 3141, 3160, 3460, 3754
Zero-point energy: 116.4 kcal/mol
Entropy at 298.15 K (vibrations below 60 cm^-1 counted as 60): 481.1 J/(mol K)
Rotational constants (GHz): 1.665, 0.479, 0.410

23
C8H12O2S
C 0.2326 2.4337 -1.8589
C -2.3901 -1.8780 2.8077
H -1.4170 -0.8872 0.3427
H 2.4003 1.3805 -0.5691
H -2.7743 -1.8122 3.8222
H 2.0579 2.3040 -2.8787
H -3.1837 -1.6262 2.1072
H -1.4469 3.6190 -0.9031
H 0.2148 0.9712 0.7109
O 0.5904 -1.1388 -1.5350
C -0.5452 -1.0413 0.9862
H 1.4160 -0.1926 1.2553
H 0.0492 -2.5268 -0.0543
H 2.8140 0.2074 -1.8355
C -0.6589 3.0593 -1.3426
C 1.3207 1.6399 -2.4293
S -1.0336 -0.7010 2.6819
H 0.9282 0.9995 -3.2190
O -0.1050 -2.3799 0.8870
H -2.0254 -2.8828 2.6191
C 1.9993 0.7607 -1.3696
C 0.5495 -0.0635 0.5995
C 1.0071 -0.2448 -0.8246

CC(C)CS(=O)(=O)[C@@H]1CS[C@@H]1C(N)=O, C8H15NO3S2

Harmonic vibrations (cm^-1): 17, 35, 52, 91, 98, 116, 153, 183, 219, 233, 238, 252, 258, 288, 334, 381, 402, 409, 421, 424, 514, 526, 539, 598, 635, 706, 744, 758, 775, 810, 847, 885, 901, 941, 942, 976, 982, 999, 1062, 1102, 1111, 1114, 1147, 1176, 1182, 1202, 1235, 1247, 1251, 1286, 1295, 1319, 1359, 1372, 1387, 1400, 1410, 1429, 1462, 1491, 1497, 1500, 1512, 1520, 1614, 1754, 3030, 3035, 3045, 3050, 3094, 3104, 3106, 3109, 3116, 3117, 3119, 3144, 3169, 3582, 3719
Zero-point energy: 148.2 kcal/mol
Entropy at 298.15 K (vibrations below 60 cm^-1 counted as 60): 524.2 J/(mol K)
Rotational constants (GHz): 0.974, 0.384, 0.326

29
C8H15NO3S2
H 3.4067 -1.4186 1.2513
H -1.8192 -1.6373 -2.8248
H 0.9796 2.1773 2.4660
H -0.4897 -1.0767 -0.5452
O 1.2878 1.0638 0.0194
H -0.5259 2.1790 3.4217
H -0.3214 -1.5256 2.7433
C 0.2049 1.5603 2.9141
H -1.9861 -0.1167 -0.3711
O 1.0614 -2.0719 0.6795
H 0.7012 -1.0725 -2.7442
H 2.9328 -0.4047 2.5805
C -0.9305 0.2454 -2.2345
H -2.0118 -0.3458 -4.0092
C 1.4237 -1.3500 1.5937
C -0.3884 0.5257 1.9419
C 0.4356 -0.0199 -2.8566
H -1.1747 1.3055 -2.3342
S 0.9121 0.2298 3.9566
H 1.2164 0.5747 -2.3896
O -0.8360 2.3304 0.1683
H 0.4101 0.2118 -3.9211
C -0.9607 -0.1134 -0.7457
H -1.4633 0.4224 2.0728
N 2.7090 -1.1145 1.9058
S -0.1284 1.0827 0.2623
C 0.3624 -0.7205 2.4884
H -2.9997 -0.3517 -2.5465
C -2.0081 -0.5689 -2.9430

CSC(=O)CC(=O)[Si](C)(C)C, C7H14O2SSi

Harmonic vibrations (cm^-1): 18, 46, 55, 83, 106, 123, 135, 142, 148, 168, 171, 192, 201, 209, 220, 295, 363, 387, 485, 530, 564, 614, 653, 688, 707, 710, 740, 756, 771, 805, 868, 874, 876, 933, 976, 982, 1033, 1108, 1196, 1275, 1285, 1287, 1294, 1356, 1455, 1459, 1462, 1463, 1468, 1468, 1472, 1478, 1483, 1688, 1721, 3028, 3031, 3033, 3054, 3065, 3106, 3111, 3115, 3126, 3127, 3128, 3132, 3166, 3168
Zero-point energy: 123.6 kcal/mol
Entropy at 298.15 K (vibrations below 60 cm^-1 counted as 60): 533.3 J/(mol K)
Rotational constants (GHz): 1.476, 0.459, 0.420

25
C7H14O2SSi
C 1.9145 -0.1722 0.1587
H -0.2868 -2.8372 2.7038
C 0.9748 -0.1804 -1.0572
H 2.8272 -0.7067 -0.0991
Si -0.6239 0.9024 -1.1419
H 0.0446 1.9581 -3.2808
H -2.9952 0.3902 -0.7314
C 1.2043 -0.8081 1.3295
H -1.9682 -0.3969 0.4741
H -2.1075 -1.0731 -1.1573
H 2.1366 0.8600 0.4348
S 1.8826 -2.3573 1.8109
H -0.8240 0.4495 -3.5522
C -0.7940 1.3504 -2.9402
H 0.7476 -2.0231 3.8954
H -0.2930 2.1321 0.9709
C -0.4211 2.4157 -0.0733
H -1.3048 3.0518 -0.1474
C -2.0573 -0.1478 -0.5825
H -1.7116 1.9148 -3.1114
H 1.0220 -3.7405 3.5072
H 0.4392 3.0121 -0.3814
O 1.2461 -0.9032 -1.9989
O 0.2311 -0.3154 1.8563
C 0.7167 -2.7751 3.1134

CC(=O)N[C@@H]1CCC[C@H]2CC[C@H]2CN1C, C12H22N2O

Harmonic vibrations (cm^-1): 28, 52, 59, 64, 114, 133, 164, 187, 230, 247, 256, 274, 290, 334, 352, 375, 407, 433, 461, 492, 537, 578, 614, 632, 643, 693, 748, 789, 812, 826, 875, 889, 916, 945, 959, 969, 988, 1004, 1011, 1041, 1054, 1058, 1064, 1100, 1114, 1123, 1136, 1154, 1171, 1180, 1198, 1215, 1247, 1252, 1259, 1263, 1270, 1292, 1301, 1327, 1338, 1351, 1358, 1375, 1395, 1401, 1405, 1408, 1419, 1429, 1465, 1478, 1479, 1487, 1488, 1492, 1494, 1497, 1506, 1510, 1517, 1534, 1744, 2967, 2988, 3015, 3021, 3026, 3030, 3037, 3043, 3056, 3057, 3060, 3062, 3075, 3078, 3092, 3106, 3108, 3123, 3130, 3136, 3152, 3641
Zero-point energy: 209.8 kcal/mol
Entropy at 298.15 K (vibrations below 60 cm^-1 counted as 60): 516.7 J/(mol K)
Rotational constants (GHz): 1.269, 0.348, 0.315

37
C12H22N2O
H -2.6072 -3.7960 1.1000
C -1.8095 -2.0827 2.1900
H -0.0106 1.8282 -2.6734
C -1.6197 0.6520 -0.1410
C 1.3134 0.2576 -1.7410
H 2.3654 2.1141 -3.2936
C 2.1713 2.1549 -2.2226
H -3.5617 -3.2440 2.4872
C 2.6973 0.8922 -1.5109
C -2.5522 -3.3957 2.1101
C 0.7285 1.7037 -1.8780
H 2.4807 3.1250 -1.8367
C -1.1997 2.1156 -0.2118
H 1.3084 -0.1851 -2.7420
H 2.3449 -0.9027 1.4283
H 2.8666 1.0756 -0.4500
C -0.8692 -0.1926 0.8790
N 0.5442 -0.2966 0.5751
H -0.9545 0.2558 1.8688
H 3.5620 0.3828 -1.9324
H 0.3300 3.4768 -0.7876
O -1.4942 -1.5902 3.2595
H -1.8587 -1.9484 0.1594
H -0.0482 -1.3178 -1.1849
C 1.2764 -1.0083 1.6097
C 0.8235 -0.8006 -0.7671
H 1.0353 -2.0795 1.6458
H -1.5330 0.1945 -1.1307
C 0.2461 2.4002 -0.6114
N -1.5407 -1.4904 0.9947
H 1.6041 -1.5634 -0.6986
H -2.6770 0.6067 0.1254
H 0.9150 2.1608 0.2134
H -1.3959 2.5856 0.7553
H 1.0386 -0.5818 2.5823
H -2.0585 -4.1132 2.7597
H -1.8614 2.6069 -0.9300